Calculated positions (Å), relaxed molecules. Atoms in the order of the SMILES, hydrogens last

atom	x (Å)	y (Å)	z (Å)
C1	-1.86	-2.73	0.39
C2	-0.93	-2.31	-0.26
C3	0.17	-1.78	-1.06
C4	-0.32	-0.90	-2.21
C5	-1.15	0.28	-1.75
C6	-1.60	1.18	-2.88
O7	-0.30	1.02	-0.84
C8	-0.90	1.64	0.18
O9	-2.10	1.73	0.32
C10	0.13	2.16	1.16
C11	0.95	1.01	1.69
C12	0.34	-0.05	2.35
C13	1.12	-1.11	2.78
N14	2.45	-1.18	2.61
C15	3.02	-0.15	1.99
C16	2.33	0.95	1.51
H17	-2.67	-3.10	0.96
H18	0.83	-1.20	-0.41
H19	0.76	-2.61	-1.46
H20	-0.93	-1.49	-2.90
H21	0.54	-0.53	-2.77
H22	-2.01	-0.07	-1.17
H23	-2.20	2.00	-2.49
H24	-0.74	1.58	-3.41
H25	-2.21	0.61	-3.58
H26	0.77	2.87	0.65
H27	-0.40	2.67	1.96
H28	-0.73	-0.07	2.50
H29	0.66	-1.96	3.28
H30	4.10	-0.21	1.86
H31	2.86	1.75	1.01

SMILES: C#CCC[C@H](C)OC(=O)Cc1ccncc1

---

atom	x (Å)	y (Å)	z (Å)
C1	-1.10	0.83	1.35
N2	0.15	0.08	1.28
C3	0.58	-0.30	0.16
O4	1.74	-0.99	0.09
C5	0.02	-0.06	-1.22
O6	0.27	-1.12	-2.11
H7	-1.89	0.40	0.74
H8	-1.43	0.84	2.39
H9	-0.94	1.86	1.04
H10	2.05	-1.08	1.00
H11	0.44	0.88	-1.59
H12	-1.06	0.06	-1.17
H13	1.17	-1.41	-1.96

SMILES: C/N=C(/O)CO

---

atom	x (Å)	y (Å)	z (Å)
N1	-2.28	2.04	-0.38
C2	-0.99	1.33	-0.39
C3	-1.18	-0.05	0.21
O4	-2.44	-0.33	0.55
C5	-0.20	-0.96	0.40
C6	1.18	-0.71	0.05
O7	1.58	0.32	-0.48
C8	2.13	-1.86	0.39
S9	3.86	-1.51	0.04
H10	-2.55	2.34	-1.30
H11	-2.26	2.85	0.21
H12	-0.23	1.86	0.17
H13	-0.61	1.23	-1.40
H14	-2.93	0.49	0.32
H15	-0.47	-1.91	0.85
H16	1.79	-2.73	-0.16
H17	2.01	-2.08	1.45
H18	3.59	-0.33	-0.53

SMILES: NC/C(O)=C\C(=O)CS